Reaction thermochemistry (computed, gas phase, 298.15 K, machine-learned potential, ±0.8 kcal/mol)

reaction: type; reaction enthalpy (kcal/mol); Gibbs energy of reaction (kcal/mol)
O=[N+]([O-])Nc1ccc(C2CC2)cc1 + O[N+](=O)[O-] ⇌ O=[N+]([O-])Nc1ccc(C2CC2)cc1[N+](=O)[O-] + O: nitration of the aromatic ring with nitric acid; -28.2; -26.5
O=[N+]([O-])Nc1ccc(C2CC2)cc1 + ClCl ⇌ O=[N+]([O-])Nc1ccc(C2CC2Cl)cc1 + Cl: chlorination of a saturated carbon; -27.1; -26.7
O=[N+]([O-])Nc1ccc(C2CC2)cc1 + [H][H] ⇌ CC(C)c1ccc(N[N+](=O)[O-])cc1: opening of the three-membered ring with hydrogen; -36.5; -28.7
O=[N+]([O-])Nc1ccc(C2CC2)cc1 + ClCl ⇌ O=[N+]([O-])Nc1ccc(C2CC2)cc1Cl + Cl: chlorination of the aromatic ring; -29.2; -28.6
O=[N+]([O-])Oc1ccc(S)cc1 + ClCl ⇌ O=[N+]([O-])Oc1ccc(S)cc1Cl + Cl: chlorination of the aromatic ring; -27.7; -26.9
O=[N+]([O-])Oc1ccc(S)cc1 + O[N+](=O)[O-] ⇌ O=[N+]([O-])Oc1ccc(S)cc1[N+](=O)[O-] + O: nitration of the aromatic ring with nitric acid; -24.3; -22.3
O=[N+]([O-])Oc1ccc(S)cc1 + O[N+](=O)[O-] ⇌ O=[N+]([O-])Oc1ccc(S)c([N+](=O)[O-])c1 + O: nitration of the aromatic ring with nitric acid; -25.4; -23.3
O=[N+]([O-])Oc1ccc(S)cc1 + ClCl ⇌ O=[N+]([O-])Oc1ccc(S)c(Cl)c1 + Cl: chlorination of the aromatic ring; -28.4; -27.6